## Computed reaction enthalpies from bond strengths (gas phase, 298.15 K, bond dissociation enthalpies in kcal/mol, machine-learned potential, ±0.5 kcal/mol)

Oc1cc(F)co1 + O -> OO + Fc1ccoc1; broken O-C in Oc1cc(F)co1 118.5, O-H in O 118.6; formed O-O in OO 50.1, C-H in Fc1ccoc1 119.8; ΔH 237.1 - 169.9 = 67.2 kcal/mol